Molecules relaxed and distorted, calculated positions (Å). Atoms in the order of the SMILES, hydrogens last

## CC#CCCCCC(=O)O

Relaxed:
{"atoms": ["C", "C", "C", "C", "C", "C", "C", "C", "O", "O", "H", "H", "H", "H", "H", "H", "H", "H", "H", "H", "H", "H"],
 "positions": [[-1.93, 3.402, -1.756], [-1.509, 2.005, -1.697], [-1.171, 0.847, -1.657], [-0.734, -0.549, -1.588], [0.419, -0.761, -0.605], [0.032, -0.427, 0.827], [1.175, -0.626, 1.808], [1.536, -2.072, 2.011], [0.891, -3.021, 1.652], [2.698, -2.203, 2.688], [-1.119, 4.064, -1.457], [-2.775, 3.58, -1.093], [-2.23, 3.671, -2.767], [-0.433, -0.876, -2.584], [-1.579, -1.176, -1.293], [1.264, -0.139, -0.91], [0.737, -1.802, -0.665], [-0.811, -1.051, 1.13], [-0.299, 0.611, 0.877], [0.922, -0.232, 2.794], [2.074, -0.093, 1.493], [2.84, -3.152, 2.794]]}

38.6 kJ/mol higher:
{"atoms": ["C", "C", "C", "C", "C", "C", "C", "C", "O", "O", "H", "H", "H", "H", "H", "H", "H", "H", "H", "H", "H", "H"],
 "positions": [[-1.9, 3.385, -1.796], [-1.493, 1.982, -1.709], [-1.202, 0.849, -1.675], [-0.752, -0.582, -1.594], [0.446, -0.736, -0.623], [0.033, -0.423, 0.82], [1.191, -0.628, 1.824], [1.52, -2.073, 2.006], [0.861, -3.012, 1.622], [2.676, -2.182, 2.688], [-1.125, 4.062, -1.435], [-2.806, 3.617, -1.066], [-2.23, 3.668, -2.745], [-0.436, -0.873, -2.609], [-1.595, -1.151, -1.296], [1.289, -0.118, -0.941], [0.736, -1.808, -0.66], [-0.805, -1.014, 1.136], [-0.297, 0.617, 0.89], [0.92, -0.252, 2.807], [2.092, -0.083, 1.489], [2.84, -3.134, 2.839]]}

## CC(=O)O[C@@H]1CC[C@@H](C2CC2)CC1

Relaxed:
{"atoms": ["C", "C", "O", "O", "C", "C", "C", "C", "C", "C", "C", "C", "C", "H", "H", "H", "H", "H", "H", "H", "H", "H", "H", "H", "H", "H", "H", "H", "H", "H", "H"],
 "positions": [[-2.076, 3.957, 2.336], [-0.953, 3.021, 2.0], [0.067, 2.905, 2.631], [-1.236, 2.313, 0.892], [-0.244, 1.35, 0.479], [-0.444, 1.115, -1.002], [0.538, 0.062, -1.506], [0.42, -1.246, -0.727], [1.407, -2.269, -1.222], [1.073, -3.105, -2.423], [1.11, -3.73, -1.054], [0.587, -0.986, 0.768], [-0.397, 0.066, 1.273], [-1.796, 4.565, 3.189], [-2.969, 3.38, 2.568], [-2.303, 4.587, 1.479], [0.741, 1.78, 0.668], [-1.471, 0.776, -1.165], [-0.322, 2.054, -1.542], [1.561, 0.439, -1.402], [0.379, -0.123, -2.569], [-0.589, -1.648, -0.891], [2.446, -1.98, -1.118], [0.103, -2.952, -2.876], [1.862, -3.353, -3.115], [0.166, -3.992, -0.598], [1.925, -4.399, -0.824], [0.461, -1.917, 1.322], [1.611, -0.645, 0.954], [-0.239, 0.269, 2.331], [-1.422, -0.294, 1.147]]}

176.5 kJ/mol higher:
{"atoms": ["C", "C", "O", "O", "C", "C", "C", "C", "C", "C", "C", "C", "C", "H", "H", "H", "H", "H", "H", "H", "H", "H", "H", "H", "H", "H", "H", "H", "H", "H", "H"],
 "positions": [[-2.04, 3.95, 2.34], [-0.959, 3.032, 1.991], [0.069, 2.9, 2.579], [-1.252, 2.32, 0.872], [-0.266, 1.34, 0.568], [-0.398, 1.085, -1.018], [0.592, 0.044, -1.454], [0.465, -1.232, -0.733], [1.447, -2.336, -1.179], [1.012, -3.129, -2.465], [1.091, -3.714, -1.105], [0.612, -1.007, 0.737], [-0.376, -0.015, 1.32], [-1.817, 4.567, 3.145], [-3.0, 3.426, 2.622], [-2.307, 4.583, 1.489], [0.745, 1.721, 0.603], [-1.479, 0.75, -1.144], [-0.268, 2.011, -1.454], [1.568, 0.424, -1.4], [0.386, -0.11, -2.53], [-0.68, -1.63, -0.897], [2.434, -1.881, -1.123], [0.181, -2.948, -2.895], [1.86, -3.301, -3.113], [0.176, -3.953, -0.579], [1.903, -4.383, -0.745], [0.484, -1.899, 1.285], [1.63, -0.609, 0.949], [-0.286, 0.284, 2.344], [-1.394, -0.229, 1.138]]}

## C=CO[C@H](O)/C=C\Cc1ccccc1

Relaxed:
{"atoms": ["C", "C", "O", "C", "O", "C", "C", "C", "C", "C", "C", "C", "C", "C", "H", "H", "H", "H", "H", "H", "H", "H", "H", "H", "H", "H", "H", "H"],
 "positions": [[0.426, 2.52, 3.87], [1.669, 2.143, 3.574], [2.087, 1.387, 2.52], [1.128, 1.101, 1.525], [0.151, 0.198, 1.975], [1.902, 0.576, 0.35], [1.388, 0.406, -0.869], [-0.023, 0.715, -1.284], [-0.753, -0.542, -1.697], [-0.634, -1.039, -2.994], [-1.277, -2.213, -3.366], [-2.051, -2.906, -2.441], [-2.176, -2.417, -1.146], [-1.528, -1.244, -0.775], [0.28, 3.148, 4.733], [-0.438, 2.204, 3.309], [2.515, 2.427, 4.183], [0.584, 2.019, 1.294], [0.533, -0.685, 1.941], [2.933, 0.318, 0.554], [2.024, -0.012, -1.64], [-0.565, 1.197, -0.472], [0.001, 1.408, -2.127], [-0.04, -0.497, -3.721], [-1.18, -2.584, -4.377], [-2.555, -3.818, -2.729], [-2.781, -2.947, -0.423], [-1.622, -0.863, 0.234]]}

550.7 kJ/mol higher:
{"atoms": ["C", "C", "O", "C", "O", "C", "C", "C", "C", "C", "C", "C", "C", "C", "H", "H", "H", "H", "H", "H", "H", "H", "H", "H", "H", "H", "H", "H"],
 "positions": [[0.325, 2.587, 3.866], [1.494, 2.183, 3.679], [2.063, 1.343, 2.587], [1.174, 1.125, 1.611], [0.077, 0.167, 1.935], [1.826, 0.498, 0.374], [1.449, 0.455, -0.964], [0.084, 0.728, -1.317], [-0.751, -0.554, -1.704], [-0.718, -0.902, -3.044], [-1.183, -2.232, -3.404], [-1.981, -2.84, -2.582], [-2.245, -2.366, -1.095], [-1.526, -1.273, -0.776], [0.285, 3.003, 4.679], [-0.526, 2.207, 3.327], [2.531, 2.461, 4.059], [0.485, 2.124, 1.235], [0.523, -0.804, 1.993], [2.918, 0.379, 0.574], [1.924, 0.046, -1.676], [-0.597, 1.117, -0.38], [-0.059, 1.42, -2.191], [-0.147, -0.511, -3.692], [-1.09, -2.637, -4.444], [-2.515, -3.793, -2.602], [-2.901, -2.871, -0.617], [-1.557, -0.921, 0.234]]}

## C[C@H](CCC(=O)O)OC(=O)Cc1ccc(F)cc1

Relaxed:
{"atoms": ["C", "C", "C", "C", "C", "O", "O", "O", "C", "O", "C", "C", "C", "C", "C", "F", "C", "C", "H", "H", "H", "H", "H", "H", "H", "H", "H", "H", "H", "H", "H", "H", "H"],
 "positions": [[0.845, -2.531, 0.887], [1.636, -1.243, 0.862], [1.881, -0.662, 2.24], [2.62, 0.674, 2.194], [1.777, 1.826, 1.719], [2.039, 2.571, 0.81], [0.67, 1.982, 2.479], [0.898, -0.235, 0.14], [1.058, -0.208, -1.195], [1.741, -0.988, -1.808], [0.254, 0.913, -1.803], [-1.223, 0.612, -1.725], [-1.826, -0.184, -2.697], [-3.177, -0.503, -2.623], [-3.912, -0.011, -1.562], [-5.22, -0.31, -1.485], [-3.349, 0.778, -0.577], [-1.996, 1.084, -0.667], [0.677, -2.891, -0.126], [1.392, -3.296, 1.438], [-0.117, -2.372, 1.372], [2.582, -1.393, 0.34], [0.931, -0.545, 2.762], [2.477, -1.38, 2.804], [3.49, 0.62, 1.542], [2.961, 0.932, 3.197], [0.218, 2.761, 2.135], [0.488, 1.83, -1.262], [0.573, 1.016, -2.836], [-1.232, -0.563, -3.519], [-3.657, -1.118, -3.371], [-3.962, 1.141, 0.235], [-1.535, 1.692, 0.099]]}

29.4 kJ/mol higher:
{"atoms": ["C", "C", "C", "C", "C", "O", "O", "O", "C", "O", "C", "C", "C", "C", "C", "F", "C", "C", "H", "H", "H", "H", "H", "H", "H", "H", "H", "H", "H", "H", "H", "H", "H"],
 "positions": [[0.845, -2.531, 0.887], [1.636, -1.243, 0.862], [1.881, -0.662, 2.24], [2.533, 0.68, 2.258], [1.777, 1.826, 1.719], [2.039, 2.571, 0.81], [0.67, 1.982, 2.479], [0.898, -0.235, 0.14], [1.058, -0.208, -1.195], [1.741, -0.988, -1.808], [0.254, 0.913, -1.803], [-1.223, 0.612, -1.725], [-1.826, -0.184, -2.697], [-3.177, -0.503, -2.623], [-3.912, -0.011, -1.562], [-5.22, -0.31, -1.485], [-3.349, 0.778, -0.577], [-1.996, 1.084, -0.667], [0.677, -2.891, -0.126], [1.392, -3.296, 1.438], [-0.117, -2.372, 1.372], [2.582, -1.393, 0.34], [0.931, -0.545, 2.762], [2.477, -1.38, 2.804], [3.49, 0.62, 1.542], [2.961, 0.932, 3.197], [0.218, 2.761, 2.135], [0.488, 1.83, -1.262], [0.573, 1.016, -2.836], [-1.232, -0.563, -3.519], [-3.657, -1.118, -3.371], [-3.962, 1.141, 0.235], [-1.535, 1.692, 0.099]]}

## CC(=O)O/C=C/C=C/C=C/C#N

183.7 kJ/mol higher:
{"atoms": ["C", "C", "O", "O", "C", "C", "C", "C", "C", "C", "C", "N", "H", "H", "H", "H", "H", "H", "H", "H", "H"],
 "positions": [[3.393, -3.67, 0.958], [2.537, -2.504, 1.496], [2.499, -2.089, 2.559], [1.796, -1.925, 0.457], [0.939, -0.878, 0.815], [0.195, -0.273, -0.288], [-0.651, 0.799, -0.107], [-1.379, 1.365, -0.937], [-2.238, 2.407, -0.716], [-2.997, 3.06, -1.603], [-3.86, 4.174, -1.3], [-4.604, 5.09, -1.03], [2.62, -4.412, 0.486], [4.063, -3.289, 0.226], [3.938, -3.998, 1.744], [0.944, -0.598, 1.836], [0.266, -0.72, -1.279], [-0.749, 1.118, 1.0], [-1.35, 1.018, -1.993], [-2.327, 2.813, 0.413], [-2.935, 2.826, -2.642]]}

Relaxed:
{"atoms": ["C", "C", "O", "O", "C", "C", "C", "C", "C", "C", "C", "N", "H", "H", "H", "H", "H", "H", "H", "H", "H"],
 "positions": [[3.353, -3.628, 0.971], [2.497, -2.506, 1.464], [2.42, -2.107, 2.591], [1.784, -1.969, 0.425], [0.949, -0.921, 0.719], [0.24, -0.35, -0.259], [-0.653, 0.752, -0.001], [-1.388, 1.359, -0.956], [-2.274, 2.459, -0.676], [-3.013, 3.07, -1.621], [-3.883, 4.157, -1.316], [-4.595, 5.042, -1.083], [2.725, -4.397, 0.528], [4.022, -3.262, 0.196], [3.921, -4.035, 1.798], [0.925, -0.622, 1.757], [0.334, -0.723, -1.271], [-0.728, 1.104, 1.022], [-1.321, 1.016, -1.983], [-2.341, 2.805, 0.349], [-2.973, 2.754, -2.654]]}